Conformers (calculated, gas phase, atoms numbered as in the SMILES, hydrogens last, from a machine-learned potential, ±0.1 kcal/mol)

COCC#CCBr

conformer	shape	energy above the lowest (kcal/mol)
1	C1-O2-C3-C4 -66°	0.00
2	C1-O2-C3-C4 67°	0.04
3	C1-O2-C3-C4 180°	1.37

COCC#CCC(C)(C)C

conformer	shape	energy above the lowest (kcal/mol)
1	C1-O2-C3-C4 66°; C5-C6-C7-C8 61°	0.00
2	C1-O2-C3-C4 66°; C5-C6-C7-C8 -62°	0.04
3	C1-O2-C3-C4 66°; C5-C6-C7-C8 180°	0.05
4	C1-O2-C3-C4 -180°; C5-C6-C7-C8 60°	1.15

COCC#CCC(F)(F)F

conformer	shape	energy above the lowest (kcal/mol)
1	C1-O2-C3-C4 66°; C5-C6-C7-F8 -61°	0.00
2	C1-O2-C3-C4 -67°; C5-C6-C7-F8 -180°	0.32
3	C1-O2-C3-C4 180°; C5-C6-C7-F8 61°	1.22

COCC#CCC(N)=O

conformer	shape	energy above the lowest (kcal/mol)
1	C1-O2-C3-C4 -69°; C5-C6-C7-N8 -2°; C6-C7-N8-H17 -1°	0.00
2	C1-O2-C3-C4 -68°; C5-C6-C7-N8 -5°; C6-C7-N8-H17 -178°	0.02
3	C1-O2-C3-C4 67°; C5-C6-C7-N8 -4°; C6-C7-N8-H17 0°	0.12
4	C1-O2-C3-C4 180°; C5-C6-C7-N8 1°; C6-C7-N8-H17 180°	0.57

COCC#CCC1CC1

conformer	shape	energy above the lowest (kcal/mol)
1	C1-O2-C3-C4 -66°; C5-C6-C7-C8 -35°	0.00
2	C1-O2-C3-C4 -66°; C5-C6-C7-C8 35°	0.52
3	C1-O2-C3-C4 -65°; C5-C6-C7-C8 85°	0.62
4	C1-O2-C3-C4 65°; C5-C6-C7-C8 84°	0.71
5	C1-O2-C3-C4 -66°; C5-C6-C7-C8 152°	0.75

COCC#CCC=O

conformer	shape	energy above the lowest (kcal/mol)
1	C1-O2-C3-C4 66°; C5-C6-C7-O8 140°	0.00
2	C1-O2-C3-C4 67°; C5-C6-C7-O8 -138°	0.06
3	C1-O2-C3-C4 67°; C5-C6-C7-O8 -140°	0.08
4	C1-O2-C3-C4 66°; C5-C6-C7-O8 -140°	0.12
5	C1-O2-C3-C4 -179°; C5-C6-C7-O8 -139°	0.93